Electron affinities of radicals (computed, isolated molecules, 298.15 K, ±2 kJ/mol):

| radical | anion | electron affinity (kJ/mol) |
| --- | --- | --- |
| N#Cc1ccc(C2C[N]2)cc1 | N#Cc1ccc(C2C[N-]2)cc1 | 170 |
| C[C](N)C(=O)NCN(C)C | C[C-](N)C(=O)NCN(C)C | 89 |
| CC([NH])C(=O)NCN(C)C | CC([NH-])C(=O)NCN(C)C | 155 |
| CC(N)C(=O)[N]CN(C)C | CC(N)C(=O)[N-]CN(C)C | 287 |
| CC(C)(C)[C](O)C(=O)OCC#N | CC(C)(C)[C-](O)C(=O)OCC#N | 168 |
| CC(C)(C)C([O])C(=O)OCC#N | CC(C)(C)C([O-])C(=O)OCC#N | 268 |
| CC(C)(C)C(O)C(=O)O[CH]C#N | CC(C)(C)C(O)C(=O)O[CH-]C#N | 199 |
| [C]#CC(C)(C)CC | [C-]#CC(C)(C)CC | 284 |
| [CH2]C(=O)Nc1ccc2cc(N(C)C)oc2c1 | [CH2-]C(=O)Nc1ccc2cc(N(C)C)oc2c1 | 178 |
| CC(=O)[N]c1ccc2cc(N(C)C)oc2c1 | CC(=O)[N-]c1ccc2cc(N(C)C)oc2c1 | 232 |
| CC(C)(C)C1=C[N]c2cc(CN)ccc21 | CC(C)(C)c1c[n-]c2cc(CN)ccc12 | 238 |
| CC(C)(C)c1c[nH]c2cc(C[NH])ccc12 | CC(C)(C)c1c[nH]c2cc(C[NH-])ccc12 | 98 |
| COCc1ccc(CC[O])s1 | COCc1ccc(CC[O-])s1 | 223 |